**Tautomeric equilibria, computed (isolated molecules, 298.15 K, ±1.7 kJ/mol)**

tautomer A	tautomer B	ΔH (A to B) (kJ/mol)	ΔG (A to B) (kJ/mol)
C=CNC(O)C=C	C=CC(O)N=CC	-13	-17
NC1CC(=O)N(F)C1	NC1C=C(O)N(F)C1	60	59
C=CCN=CCC(=O)O	C=CCN=CC=C(O)O	33	35
C=CCN=CCC(=O)O	C=CCNC=CC(=O)O	-26	-25
CSC1CC(=O)N(C)C1	CSC1C=C(O)N(C)C1	107	110